Computed positions (Å) and forces (eV/Å, ±0.009), one bond to hydrogen stretched or pressed. Atoms in the order of the SMILES, hydrogens last

molecule                            bond     relaxed length (Å)  length (Å)  force on H, away from its neighbour (eV/Å)  energy above the relaxed shape (eV)
N#Cc1ccc([C@@H]2O[C@H]2CF)cc1       C9–H17   1.09                1.30        -4.01                                       0.53
Cc1ccc(N2C[C@@H]2c2ccncc2)cc1       C7–H22   1.09                1.30        -4.11                                       0.55
C=CCC1=C[C@@H](N(C)C)C1             C10–H25  1.09                1.31        -3.87                                       0.52
N#Cc1ccc([C@@H]2C[C@H]2/C=C\CO)cc1  C11–H23  1.08                1.30        -4.11                                       0.55
CCc1cccnc1CC#N                      C5–H18   1.09                1.19        -2.81                                       0.17
c1ccc([C@@H]2C[C@H]2c2ccccc2)cc1    C12–H26  1.08                1.41        -4.75                                       1.04

N#Cc1ccc([C@@H]2O[C@H]2CF)cc1

atom x y z Fx Fy Fz
N1 3.15 4.40 -0.69 0.01 0.01 0.00
C2 2.56 3.42 -0.54 -0.01 -0.02 0.00
C3 1.82 2.20 -0.36 0.03 0.03 0.01
C4 1.92 1.50 0.84 0.00 -0.03 0.04
C5 1.21 0.32 1.01 0.00 0.02 -0.02
C6 0.40 -0.16 -0.02 0.00 -0.01 0.02
C7 -0.38 -1.41 0.20 0.00 0.19 0.02
O8 -0.89 -2.05 -0.97 -0.22 0.06 0.06
C9 -1.82 -1.47 -0.06 -1.45 2.92 -1.38
C10 -2.68 -2.45 0.66 -0.19 0.19 -0.04
F11 -3.24 -1.84 1.77 0.03 -0.04 -0.03
C12 0.31 0.53 -1.22 0.01 0.01 0.00
C13 1.02 1.71 -1.39 -0.03 -0.01 -0.04
H14 2.54 1.89 1.64 0.00 0.00 -0.01
H15 1.29 -0.22 1.94 0.00 -0.01 0.01
H16 0.02 -2.09 0.94 0.00 0.00 0.01
H17 -2.40 -0.39 -0.49 1.78 -3.32 1.37
H18 -2.09 -3.30 0.99 0.03 0.02 0.00
H19 -3.49 -2.80 0.02 0.01 0.00 0.00
H20 -0.30 0.14 -2.02 0.00 -0.01 0.00
H21 0.96 2.26 -2.33 0.00 -0.01 0.01

Cc1ccc(N2C[C@@H]2c2ccncc2)cc1

atom x y z Fx Fy Fz
C1 2.27 4.27 -1.83 -0.01 0.00 0.00
C2 1.65 3.12 -1.09 -0.01 -0.01 0.03
C3 1.12 3.29 0.19 0.02 -0.04 -0.06
C4 0.53 2.23 0.88 -0.01 0.02 0.02
C5 0.46 0.97 0.28 0.05 0.04 -0.02
N6 -0.07 -0.13 0.99 -0.17 0.00 0.13
C7 -1.39 0.01 1.59 -0.21 -1.79 3.22
C8 -1.19 -0.84 0.38 -0.05 -0.06 0.12
C9 -1.20 -2.32 0.46 0.03 -0.01 -0.01
C10 -2.09 -3.06 -0.31 -0.03 0.01 -0.02
C11 -2.09 -4.45 -0.19 0.00 -0.02 0.00
N12 -1.29 -5.12 0.64 0.00 0.01 0.00
C13 -0.44 -4.40 1.37 0.01 -0.01 0.01
C14 -0.36 -3.01 1.32 0.00 0.00 0.01
C15 0.99 0.79 -1.00 -0.02 0.00 0.01
C16 1.57 1.85 -1.67 -0.01 0.01 0.02
H17 1.67 4.54 -2.70 0.01 0.00 0.00
H18 3.27 4.01 -2.19 0.00 0.00 0.00
H19 2.35 5.15 -1.20 0.00 0.00 0.00
H20 1.17 4.26 0.67 0.00 0.02 0.01
H21 0.13 2.37 1.87 0.00 0.00 0.00
H22 -1.53 -0.57 2.75 0.44 1.85 -3.64
H23 -1.90 0.95 1.46 -0.02 -0.03 0.17
H24 -1.58 -0.42 -0.54 -0.03 0.00 -0.01
H25 -2.76 -2.58 -1.00 0.01 -0.01 0.01
H26 -2.78 -5.04 -0.78 0.00 0.01 0.01
H27 0.21 -4.96 2.03 -0.01 0.02 -0.01
H28 0.36 -2.48 1.93 0.00 0.01 0.00
H29 0.94 -0.19 -1.45 0.00 0.00 0.00
H30 1.97 1.70 -2.66 0.00 -0.01 -0.01

C=CCC1=C[C@@H](N(C)C)C1

atom x y z Fx Fy Fz
C1 2.84 -3.17 0.58 -0.04 0.01 0.01
C2 1.55 -2.99 0.34 0.01 -0.02 -0.02
C3 0.63 -2.18 1.22 0.04 0.01 0.03
C4 0.09 -1.00 0.50 0.19 -0.05 -0.14
C5 -1.14 -0.58 0.15 0.03 0.02 -0.01
C6 -0.63 0.64 -0.59 0.02 0.03 -0.17
N7 -1.04 1.93 -0.08 0.01 -0.02 0.00
C8 -0.34 2.98 -0.79 0.01 0.03 0.00
C9 -2.47 2.11 -0.22 0.00 -0.02 -0.02
C10 0.79 0.18 -0.15 2.00 -0.85 -2.45
H11 3.46 -3.76 -0.09 0.00 0.00 0.00
H12 3.32 -2.74 1.45 0.00 0.00 -0.01
H13 1.10 -3.43 -0.54 0.01 0.01 0.01
H14 -0.20 -2.80 1.57 0.00 0.00 0.00
H15 1.19 -1.85 2.10 -0.01 -0.01 -0.02
H16 -2.13 -0.99 0.31 0.01 0.03 0.02
H17 -0.78 0.58 -1.68 0.00 -0.01 0.00
H18 -0.58 2.99 -1.87 0.00 0.00 0.00
H19 -0.60 3.95 -0.37 0.00 -0.02 -0.01
H20 0.74 2.85 -0.69 0.00 0.00 0.00
H21 -3.00 1.34 0.34 0.00 0.00 0.00
H22 -2.76 3.08 0.18 0.00 0.02 0.00
H23 -2.80 2.06 -1.27 0.01 -0.01 0.02
H24 1.26 0.87 0.55 0.16 -0.03 -0.15
H25 1.63 -0.11 -1.11 -2.44 0.87 2.88

N#Cc1ccc([C@@H]2C[C@H]2/C=C\CO)cc1

atom x y z Fx Fy Fz
N1 4.85 3.80 0.03 -0.04 -0.01 0.00
C2 3.83 3.26 0.05 0.04 0.01 -0.01
C3 2.56 2.58 0.08 -0.02 0.02 0.02
C4 1.41 3.28 0.46 0.03 -0.02 -0.01
C5 0.19 2.62 0.49 -0.01 0.01 0.00
C6 0.10 1.27 0.14 0.03 -0.04 -0.01
C7 -1.23 0.59 0.15 0.02 -0.01 0.02
C8 -1.87 0.19 1.45 0.02 0.00 0.02
C9 -1.33 -0.87 0.51 0.08 -0.03 0.00
C10 -2.26 -1.73 -0.24 -0.26 -0.13 -0.16
C11 -1.95 -2.93 -0.75 -2.58 -1.83 -1.82
C12 -0.58 -3.55 -0.64 -0.04 -0.13 -0.10
O13 0.44 -2.75 -1.23 -0.05 -0.01 0.05
C14 1.26 0.58 -0.25 -0.04 0.03 0.02
C15 2.48 1.24 -0.27 0.02 -0.01 -0.01
H16 1.48 4.32 0.73 0.00 0.01 0.00
H17 -0.70 3.15 0.79 0.00 0.01 0.00
H18 -1.91 0.92 -0.62 -0.02 0.01 -0.02
H19 -1.32 0.37 2.35 -0.01 0.00 -0.02
H20 -2.94 0.28 1.53 -0.02 0.00 0.00
H21 -0.40 -1.33 0.81 -0.01 0.01 0.00
H22 -3.26 -1.33 -0.40 0.03 0.00 0.02
H23 -2.86 -3.59 -1.40 2.87 2.10 2.06
H24 -0.29 -3.66 0.41 -0.04 0.02 -0.01
H25 -0.59 -4.54 -1.08 0.01 0.01 0.01
H26 0.16 -2.53 -2.12 -0.01 0.00 -0.04
H27 1.19 -0.46 -0.52 0.00 -0.01 -0.01
H28 3.38 0.71 -0.57 0.00 0.00 0.00

CCc1cccnc1CC#N

atom x y z Fx Fy Fz
C1 -0.98 2.09 0.72 0.02 0.00 -0.02
C2 -0.12 0.95 1.27 -0.01 0.00 0.03
C3 -0.21 -0.29 0.42 0.03 -0.02 -0.04
C4 -1.36 -1.08 0.48 -0.11 -0.07 0.01
C5 -1.47 -2.21 -0.32 -2.11 -1.48 0.09
C6 -0.42 -2.52 -1.16 -0.09 -0.09 -0.02
N7 0.70 -1.79 -1.23 -0.02 0.00 0.01
C8 0.79 -0.71 -0.46 -0.02 0.02 0.02
C9 2.10 0.04 -0.60 0.02 0.01 0.01
C10 1.93 1.39 -1.13 0.00 -0.03 0.01
N11 1.78 2.46 -1.55 -0.01 0.03 -0.01
H12 -0.64 2.38 -0.27 0.00 0.00 0.01
H13 -2.02 1.78 0.66 -0.01 0.00 0.00
H14 -0.91 2.96 1.37 0.00 0.00 0.00
H15 -0.45 0.70 2.28 0.01 0.01 -0.01
H16 0.92 1.28 1.35 -0.01 0.00 0.00
H17 -2.16 -0.80 1.16 0.01 0.01 0.01
H18 -2.44 -2.89 -0.28 2.30 1.62 -0.09
H19 -0.46 -3.39 -1.80 0.01 0.00 0.00
H20 2.61 0.12 0.36 0.00 0.00 -0.01
H21 2.73 -0.53 -1.28 0.00 0.00 0.00

c1ccc([C@@H]2C[C@H]2c2ccccc2)cc1

atom x y z Fx Fy Fz
C1 3.90 1.66 1.81 -0.03 0.02 -0.01
C2 3.50 0.35 1.56 0.04 -0.04 0.01
C3 2.30 0.10 0.92 -0.04 -0.02 -0.01
C4 1.47 1.15 0.51 0.03 0.02 0.01
C5 0.19 0.88 -0.21 -0.02 -0.01 -0.02
C6 -1.10 1.43 0.32 0.01 0.01 0.03
C7 -0.83 -0.04 0.39 -0.01 -0.01 0.04
C8 -1.60 -0.99 -0.47 0.01 -0.09 -0.10
C9 -0.93 -1.89 -1.31 0.00 0.02 0.03
C10 -1.65 -2.78 -2.10 0.00 0.09 0.08
C11 -3.04 -2.79 -2.06 -0.35 -0.11 -0.08
C12 -3.71 -1.90 -1.23 -4.05 0.04 0.14
C13 -2.99 -1.00 -0.44 -0.37 0.08 0.09
C14 1.88 2.46 0.76 0.02 -0.02 0.00
C15 3.09 2.71 1.40 -0.01 0.01 0.00
H16 4.84 1.86 2.31 0.02 0.00 0.01
H17 4.13 -0.47 1.88 -0.02 0.02 -0.01
H18 1.98 -0.92 0.73 0.01 0.02 0.01
H19 0.27 0.84 -1.29 0.00 0.00 0.00
H20 -1.06 2.00 1.25 0.00 -0.01 -0.01
H21 -1.83 1.77 -0.39 -0.01 0.01 -0.01
H22 -0.58 -0.42 1.38 -0.01 0.01 -0.02
H23 0.15 -1.88 -1.35 0.01 0.00 0.00
H24 -1.12 -3.47 -2.74 -0.02 -0.01 -0.01
H25 -3.60 -3.48 -2.67 0.02 0.00 0.00
H26 -5.12 -1.89 -1.18 4.75 -0.02 -0.15
H27 -3.51 -0.30 0.20 0.02 0.00 0.00
H28 1.25 3.28 0.45 0.00 0.00 0.00
H29 3.39 3.74 1.59 0.00 -0.02 -0.01